**Conformers (computed, gas phase, atoms numbered as in the SMILES, hydrogens last, ±0.004 eV)**

**CN(C)COC(=S)CCN**

conformer	shape	energy above the lowest (eV)
1	C1-N2-C4-O5 65°; N2-C4-O5-C6 -179°; C4-O5-C6-S7 -1°; O5-C6-C8-C9 -79°; C6-C8-C9-N10 -66°	0.000
2	C1-N2-C4-O5 65°; N2-C4-O5-C6 -177°; C4-O5-C6-S7 0°; O5-C6-C8-C9 -76°; C6-C8-C9-N10 -66°	0.000
3	C1-N2-C4-O5 66°; N2-C4-O5-C6 -177°; C4-O5-C6-S7 0°; O5-C6-C8-C9 -102°; C6-C8-C9-N10 58°	0.014
4	C1-N2-C4-O5 -65°; N2-C4-O5-C6 180°; C4-O5-C6-S7 0°; O5-C6-C8-C9 79°; C6-C8-C9-N10 -178°	0.036
5	C1-N2-C4-O5 65°; N2-C4-O5-C6 -178°; C4-O5-C6-S7 0°; O5-C6-C8-C9 -77°; C6-C8-C9-N10 178°	0.049

**CN(C)COC(=S)Cc1ccc(Cl)cc1**

conformer	shape	energy above the lowest (eV)
1	C1-N2-C4-O5 -65°; N2-C4-O5-C6 -175°; C4-O5-C6-S7 -3°; O5-C6-C8-C9 -74°; C6-C8-C9-C10 -89°	0.000
2	C1-N2-C4-O5 -66°; N2-C4-O5-C6 -177°; C4-O5-C6-S7 -3°; O5-C6-C8-C9 -77°; C6-C8-C9-C10 89°	0.001
3	C1-N2-C4-O5 62°; N2-C4-O5-C6 109°; C4-O5-C6-S7 1°; O5-C6-C8-C9 -76°; C6-C8-C9-C10 96°	0.052

**CN(C)COC(=S)Cc1ccc(N)cc1**

conformer	shape	energy above the lowest (eV)
1	C1-N2-C4-O5 66°; N2-C4-O5-C6 172°; C4-O5-C6-S7 5°; O5-C6-C8-C9 69°; C6-C8-C9-C10 -96°	0.000
2	C1-N2-C4-O5 65°; N2-C4-O5-C6 -173°; C4-O5-C6-S7 -4°; O5-C6-C8-C9 -70°; C6-C8-C9-C10 -86°	0.000
3	C1-N2-C4-O5 -66°; N2-C4-O5-C6 -173°; C4-O5-C6-S7 -5°; O5-C6-C8-C9 -74°; C6-C8-C9-C10 -83°	0.001
4	C1-N2-C4-O5 65°; N2-C4-O5-C6 -174°; C4-O5-C6-S7 -4°; O5-C6-C8-C9 -72°; C6-C8-C9-C10 91°	0.002
5	C1-N2-C4-O5 65°; N2-C4-O5-C6 -172°; C4-O5-C6-S7 -4°; O5-C6-C8-C9 -70°; C6-C8-C9-C10 91°	0.002

**COC(=O)CC(=S)OC**

conformer	shape	energy above the lowest (eV)
1	C1-O2-C3-O4 1°; O2-C3-C5-C6 -176°; C3-C5-C6-S7 -104°; C5-C6-O8-C9 -176°	0.000
2	C1-O2-C3-O4 -1°; O2-C3-C5-C6 -41°; C3-C5-C6-S7 123°; C5-C6-O8-C9 179°	0.017
3	C1-O2-C3-O4 -2°; O2-C3-C5-C6 -32°; C3-C5-C6-S7 -82°; C5-C6-O8-C9 -178°	0.027
4	C1-O2-C3-O4 -180°; O2-C3-C5-C6 -178°; C3-C5-C6-S7 -103°; C5-C6-O8-C9 -176°	0.328